Snake of single atoms of Mg and O, Mg6O6, calculated:

Start (Å):
O -0.03 -0.03 -0.10
Mg 1.03 1.69 0.10
O 2.74 2.69 0.13
Mg 4.08 1.47 -0.01
O 5.26 -0.26 -0.03
Mg 6.40 -1.92 -0.04
O 8.00 -2.66 -0.03
Mg 9.41 -1.28 0.02
O 10.47 0.47 0.00
Mg 11.67 2.16 -0.01
O 13.37 2.45 0.05
Mg 14.69 0.97 0.08

Relaxed: Mg6O6
Energy released: 4.5 eV, ±2%